Calculated forces (±0.9 kJ/mol/Å), one bond to hydrogen stretched or pressed. Atoms in the order of the SMILES, hydrogens last

| molecule | bond | relaxed length (Å) | length (Å) | force on H, away from its neighbour (kJ/mol/Å) | energy above the relaxed shape (kJ/mol) |
| --- | --- | --- | --- | --- | --- |
| C=C/C=C\C(=C)C | C4–H12 | 1.085 | 1.410 | -445.3 | 98.1 |